Bond dissociation enthalpy by substituent (computed, gas phase, 298.15 K, from a machine-learned potential, ±0.6 kcal/mol)

substituent: molecule | product | bond dissociation enthalpy (kcal/mol)
tert-butyl: C=CN(C)CC(C)(C)C | [CH2]N(C=C)CC(C)(C)C + [H] | 90.2
H: C=CN(C)C | [CH2]N(C)C=C + [H] | 90.8
formyl: C=CN(C)CC=O | [CH2]N(C=C)CC=O + [H] | 91.1
dimethylamino: C=CN(C)CN(C)C | [CH2]N(C=C)CN(C)C + [H] | 91.8
carboxy: C=CN(C)CC(=O)O | [CH2]N(C=C)CC(=O)O + [H] | 92.5

methyl: Cc1cccc(NC(=O)CC(C)(C)C)c1 | Cc1cccc([NH])c1 + CC(C)(C)C[C]=O | 82.7
aminomethyl: CC(C)(C)CC(=O)Nc1cccc(CN)c1 | CC(C)(C)C[C]=O + [NH]c1cccc(CN)c1 | 82.9
bromo: CC(C)(C)CC(=O)Nc1cccc(Br)c1 | CC(C)(C)C[C]=O + [NH]c1cccc(Br)c1 | 83.4
acetamido: CC(=O)Nc1cccc(NC(=O)CC(C)(C)C)c1 | CC(=O)Nc1cccc([NH])c1 + CC(C)(C)C[C]=O | 83.8
carbamoyl: CC(C)(C)CC(=O)Nc1cccc(C(N)=O)c1 | CC(C)(C)C[C]=O + [NH]c1cccc(C(N)=O)c1 | 83.9

silyl: O=C(C[SiH3])OC(=O)CC1CO1 | O=C([CH]C1CO1)OC(=O)C[SiH3] + [H] | 91.7
4-methoxyphenyl: COc1ccc(CC(=O)OC(=O)CC2CO2)cc1 | COc1ccc(CC(=O)OC(=O)[CH]C2CO2)cc1 + [H] | 92.2
H: CC(=O)OC(=O)CC1CO1 | CC(=O)OC(=O)[CH]C1CO1 + [H] | 92.5
trifluoromethyl: O=C(CC1CO1)OC(=O)CC(F)(F)F | O=C([CH]C1CO1)OC(=O)CC(F)(F)F + [H] | 92.6
acetamido: CC(=O)NCC(=O)OC(=O)CC1CO1 | CC(=O)NCC(=O)OC(=O)[CH]C1CO1 + [H] | 93.2